Calculated heats of reaction (isolated molecules, 298.15 K, machine-learned potential, ±3 kJ/mol)

| reaction | type | ΔH (kJ/mol) | Gibbs energy of reaction (kJ/mol) |
| --- | --- | --- | --- |
| COC(CC1CCC1)OC + ClCl → COC(CC1CCC1Cl)OC + Cl | chlorination of a saturated carbon | -135.7 | -132.8 |
| COC(CC1CCC1)OC + [H][H] → CCCCCC(OC)OC | opening of the four-membered ring with hydrogen | -139.1 | -108.9 |
| COC(CC1CCC1)OC + [H][H] → CCC(C)CC(OC)OC | opening of the four-membered ring with hydrogen | -142.2 | -111.3 |
| COC(CC1CCC1)OC + ClCl → COC(Cl)(CC1CCC1)OC + Cl | chlorination of a saturated carbon | -146.0 | -141.3 |